Geometry (computed, isolated molecules, Å, at the energy minimum):

**N/C=C\C=C/c1ccc(N)cc1, C10H12N2**

Rotational constants (GHz): 2.785, 0.387, 0.348

24
C10H12N2
H -3.1272 0.7281 2.7830
H 1.3018 1.1218 -2.5057
H 0.9857 2.4438 -0.4506
N 1.6954 -3.4173 -2.3386
H -1.7390 0.1108 0.9517
C 1.1756 0.2160 -1.9264
C 0.8846 -2.1087 -0.4617
N -2.2876 2.5927 3.1746
C -1.5589 1.0665 1.4207
C 0.5743 -0.8830 0.1090
H -2.6773 2.5528 4.0994
H -1.4000 3.0651 3.1631
C 1.3306 -2.1886 -1.7819
H 0.7938 -3.0140 0.1252
C 0.6970 0.3087 -0.6146
H 1.8436 -1.0443 -3.5258
H 1.6465 -3.4443 -3.3435
C 0.3913 1.6280 -0.0548
C -0.5520 1.9427 0.8584
H 1.2263 -4.2091 -1.9316
H 0.2593 -0.8486 1.1419
C -2.3407 1.3990 2.4663
C 1.4802 -1.0051 -2.5069
H -0.6034 2.9870 1.1491

**N/C=C\C=C\c1ccc(N)cc1, C10H12N2**

Rotational constants (GHz): 3.235, 0.338, 0.306

24
C10H12N2
C -1.4631 1.6658 0.0095
C -1.6084 2.5261 1.0882
H 1.2308 -3.6810 -3.6502
H 1.9934 -3.4461 -0.8256
H -1.0453 0.0400 -2.0009
H 1.1307 -0.1808 1.1364
H -0.1419 -1.7675 -3.3561
C -0.3842 -0.2083 -1.1760
H -2.3719 3.2932 1.0681
H 1.0960 -1.5356 -0.5102
H -0.5157 2.9559 4.1354
H -1.7782 3.7224 3.3762
C 0.3504 0.5673 1.1084
C 0.4306 -1.2710 -1.3250
N 2.1602 -3.6857 -1.7882
H -2.1240 1.7706 -0.8415
C 1.2496 -3.1640 -2.7012
C -0.4868 0.6653 -0.0105
C -0.7718 2.4130 2.1973
H 0.8817 1.3280 3.0361
C 0.2133 1.4205 2.1895
C 0.4805 -2.0721 -2.5259
H 2.3403 -4.6682 -1.8963
N -0.8664 3.3122 3.2623